Geometry (calculated, gas phase, Å, at the energy minimum)

O=[N+]([O-])[C@@H](Nc1nn[nH]c1CCO)c1cc(Cl)cc(Br)n1, C10H10BrClN6O3:

31
O=[N+]([O-])[C@@H](Nc1nn[nH]c1CCO)c1cc(Cl)cc(Br)n1 C10H10BrClN6O3
N 0.54 0.83 2.40
H 0.16 4.01 1.34
N -0.48 0.29 -0.02
C -0.73 -0.12 -1.33
Br 1.07 -0.40 4.79
C -0.17 -3.78 -2.17
N -1.16 -1.16 -3.14
N 1.55 1.61 -0.50
C 0.56 3.42 3.38
H -0.11 -2.68 -0.34
O -0.99 -3.95 -3.33
O 2.12 0.56 -0.71
N -1.17 0.13 -3.43
C 0.32 1.88 1.59
C 0.76 1.08 3.67
N -0.91 0.78 -2.32
C 0.12 1.54 0.14
Cl 0.58 5.03 3.99
H -1.73 -3.10 -0.86
H -0.09 -0.41 0.59
C 0.79 2.36 4.24
C 0.33 3.19 2.03
H -0.41 2.32 -0.40
H -1.30 -1.86 -3.85
H -0.02 -4.73 -1.66
C -0.87 -1.40 -1.83
O 1.98 2.73 -0.71
H 0.80 -3.43 -2.54
H 0.97 2.50 5.29
H -1.75 -4.49 -3.08
C -0.75 -2.75 -1.22

Rotational constants (GHz): 0.327, 0.117, 0.092

C/N=C(\Cc1ccccc1)B(O)O, C9H12BNO2:

25
C/N=C(\Cc1ccccc1)B(O)O C9H12BNO2
H -0.89 2.69 -0.71
H 2.45 -2.77 0.91
C -1.62 0.20 -0.31
B -2.49 -1.09 -0.02
C 1.77 0.84 -0.26
C -1.30 2.49 0.28
H 3.65 1.33 0.64
H 4.09 -0.99 1.41
C 2.26 -1.76 0.59
C 3.18 -0.76 0.86
C -0.45 0.15 -1.28
C 1.09 -1.47 -0.11
O -2.22 -2.25 -0.69
H 1.58 1.85 -0.60
H -2.82 -2.95 -0.44
O -3.50 -1.02 0.87
C 0.83 -0.16 -0.54
H -0.34 1.10 -1.81
C 2.93 0.54 0.44
H -0.47 2.49 0.99
H -1.98 3.29 0.55
H 0.38 -2.25 -0.33
H -3.51 -0.11 1.21
N -1.99 1.22 0.38
H -0.65 -0.63 -2.01

Rotational constants (GHz): 1.240, 0.543, 0.426

C#C[C@@H]1C[C@H](NO)C[C@@H]2C[C@@H](S)CO[C@@H]2C1, C12H19NO2S:

35
C#C[C@@H]1C[C@H](NO)C[C@@H]2C[C@@H](S)CO[C@@H]2C1 C12H19NO2S
H 0.82 0.64 -1.96
H -1.58 1.22 1.46
H -2.64 -0.43 -0.87
H -5.26 -0.31 2.77
H -1.27 -1.30 2.28
H -1.30 -1.66 0.57
C 0.42 -0.59 1.20
H -0.96 2.10 -1.01
H 4.94 -0.32 0.99
H 0.80 -0.28 2.18
C -2.01 0.31 1.04
H 2.77 -2.82 0.66
H 0.49 1.45 0.59
C 0.15 0.29 -1.17
H -1.75 0.17 -3.00
O -0.64 1.68 -3.51
C -2.31 0.53 -0.45
S 4.75 -0.82 -0.24
C 2.43 -1.81 0.87
H -1.10 2.42 -3.92
H 2.80 -1.51 1.86
H 2.75 0.90 1.06
H -0.03 -0.78 -1.36
C 0.82 0.49 0.19
H -3.14 1.22 -0.55
H 2.66 1.26 -0.66
H 2.63 -1.18 -1.16
C -4.34 -0.13 2.28
C 2.35 0.55 0.10
C 2.94 -0.83 -0.17
N -1.67 1.12 -2.67
C -3.28 0.08 1.73
C -1.15 1.07 -1.29
O 1.01 -1.84 0.87
C -1.07 -0.88 1.29

Rotational constants (GHz): 0.660, 0.287, 0.213

CC(=O)[C@@](N)(C#N)C[C@H]1CO1, C7H10N2O2:

21
CC(=O)[C@@](N)(C#N)C[C@H]1CO1 C7H10N2O2
H -0.26 -2.18 0.29
H 1.56 1.34 -0.22
H -0.25 0.88 -2.02
O -2.43 -0.19 0.63
O 0.10 -1.21 -1.85
C 0.44 0.16 -1.59
C -1.26 -0.40 0.83
C 0.91 0.46 -0.20
H -0.60 2.80 0.69
C -0.71 -1.75 1.19
H -1.53 -2.38 1.52
H 2.20 -1.04 -2.14
H 1.16 -0.52 -3.56
H 1.50 -0.37 0.18
N 0.74 1.13 3.16
C 1.25 -0.65 -2.49
C -0.26 0.79 0.75
N -0.97 1.96 0.27
C 0.29 0.97 2.11
H -1.95 1.87 0.50
H 0.05 -1.68 1.96

Rotational constants (GHz): 1.581, 0.851, 0.761

N[C@@H](CO)C(=O)OCC1CC1, C7H13NO3:

24
N[C@@H](CO)C(=O)OCC1CC1 C7H13NO3
C 2.20 -0.69 -0.27
N -2.97 1.19 0.62
C -0.61 0.44 0.76
H 1.79 1.33 -1.05
O -3.65 -1.12 -0.72
C 3.50 -0.02 -0.60
H 1.78 0.62 1.36
C -2.07 0.05 0.66
O 0.16 -0.62 1.04
H 3.90 0.67 0.13
O -0.19 1.56 0.57
H 4.24 -0.58 -1.15
H -1.95 -0.21 -1.47
C -2.29 -0.78 -0.60
H 1.95 -1.09 1.82
C 1.59 -0.41 1.06
H 2.13 0.09 -2.35
H -1.72 -1.71 -0.56
H -4.12 -0.31 -0.50
H -2.51 1.95 0.12
H 2.08 -1.71 -0.62
H -3.15 1.53 1.55
H -2.32 -0.58 1.52
C 2.24 0.39 -1.31

Rotational constants (GHz): 2.199, 0.547, 0.513

C[Si](C)(C)[C@@H]1CN1, C5H13NSi:

20
C[Si](C)(C)[C@@H]1CN1 C5H13NSi
H -0.89 0.51 2.58
H -2.17 0.22 -1.58
C -1.12 0.48 -1.44
C 2.06 1.02 -0.65
H 1.87 -0.12 1.20
H 2.93 -0.82 -0.71
H -0.54 0.03 -2.25
Si -0.51 -0.14 0.21
N 2.05 -0.41 -0.97
H -1.96 -2.14 0.36
C -0.89 -1.95 0.41
H -1.04 1.56 -1.52
C 1.35 0.08 0.26
C -1.27 0.84 1.61
H 2.99 1.45 -0.29
H -1.06 1.90 1.50
H -0.53 -2.33 1.37
H -0.41 -2.53 -0.38
H 1.50 1.64 -1.33
H -2.36 0.71 1.62

Rotational constants (GHz): 2.817, 1.524, 1.456